# Geometry, calculated (isolated molecules, Å, at the energy minimum)

18
C6H10OS
H -2.738 -0.857 -0.725
C -1.735 1.090 -0.555
H 1.928 -1.677 -0.345
H -3.108 0.047 0.832
C 1.173 -1.279 0.338
C -2.462 -0.086 -0.022
H 3.070 0.346 -0.283
H 0.856 -2.077 1.012
S -0.270 -1.418 -1.974
H -1.527 1.101 -1.615
C -0.041 -0.849 -0.466
H 1.573 1.301 -0.216
C 2.310 0.760 0.385
O 1.704 -0.261 1.152
H 2.778 1.447 1.083
H -1.873 2.047 -0.078
C -0.970 0.043 0.239
H -0.667 0.319 1.237
SMILES: COCC(=S)C1CC1

24
C8H13N3
C -1.657 -0.098 -0.626
C 1.333 1.050 -1.766
C 1.504 -0.208 -0.151
H -3.672 -0.414 -0.697
H 1.111 1.809 0.191
H -2.983 -1.012 0.639
H 0.851 0.400 -2.501
H -1.213 1.536 0.638
H 1.028 -1.081 -0.619
H 1.991 0.414 1.855
H 1.745 -1.343 1.745
C -0.779 -1.446 1.692
H -1.781 0.496 -1.533
C 0.646 1.002 -0.380
H -1.229 -1.060 -0.931
N 2.500 0.385 -1.080
H -0.308 0.415 2.442
C -0.683 0.660 0.267
H 2.985 -0.294 -1.653
N -2.970 -0.224 0.005
N -1.293 -2.479 1.782
C -0.119 -0.153 1.533
C 1.440 -0.377 1.348
H 1.557 2.021 -2.199
SMILES: N#C[C@H]1C[C@@H]2NC[C@H]2[C@H]1CN

24
C8H13N3
C -0.083 1.455 1.398
H -1.786 0.484 0.597
H -2.217 -1.893 0.300
C -0.706 0.439 0.445
H 1.774 1.906 2.118
H 0.304 -1.069 1.656
C -0.189 -0.985 0.692
H -0.989 -3.018 0.924
H -0.555 2.430 1.241
C 0.848 -0.137 -1.389
N -0.530 -2.193 -1.029
H 0.924 -0.348 -2.455
H -0.327 1.140 2.413
C -1.151 -2.126 0.315
C 0.627 -1.386 -0.563
H -1.230 0.314 -1.651
C -0.239 2.116 -1.380
N 1.376 1.506 1.279
H 1.636 2.131 0.526
H 1.538 -1.956 -0.376
H 1.751 0.372 -1.056
N -0.076 3.242 -1.594
H -0.300 -3.123 -1.348
C -0.400 0.701 -1.060
SMILES: N#C[C@H]1C[C@@H]2NC[C@@H]2[C@H]1CN

19
C5H11BrNP
C -2.039 -0.421 0.977
C 1.766 0.057 -0.841
H -1.724 -1.224 1.638
C 1.363 -1.003 0.927
H 0.493 1.061 0.722
H 0.783 -1.852 1.292
H -3.077 -0.582 0.700
Br -2.044 1.193 2.093
H -1.486 1.983 -0.640
P -0.988 -0.421 -0.528
H 1.511 0.065 -1.901
N 2.121 -1.277 -0.313
H -0.845 1.338 -2.168
H 1.967 -0.602 1.745
H -2.522 1.030 -1.726
C -1.513 1.140 -1.330
H 3.110 -1.438 -0.184
H 2.514 0.831 -0.645
C 0.609 0.123 0.184
SMILES: C[P@](CBr)C1CNC1

27
C13H13N
H 0.407 -1.452 -2.650
C 0.467 2.728 2.187
H 0.266 -5.055 -1.796
C 1.607 2.814 3.055
C 0.116 -2.929 -1.155
C 0.332 1.631 1.341
H -0.375 4.584 2.871
C 0.571 -4.050 -2.042
N 2.528 2.887 3.754
H 0.649 -3.843 -3.099
H 1.907 -3.912 -0.266
H 2.280 -2.707 -1.578
C 1.553 -3.367 -1.126
C -1.597 3.636 1.374
H 1.006 -0.373 -0.415
C 0.000 -0.463 -0.813
C -0.226 -1.593 -1.767
H 1.084 0.856 1.363
C -0.946 0.406 -0.441
H -1.262 -1.584 -2.112
H -0.483 -3.205 -0.297
C -0.495 3.741 2.207
H -2.595 2.468 -0.121
C -1.732 2.541 0.527
H -1.938 0.307 -0.871
H -2.354 4.407 1.383
C -0.769 1.529 0.487
SMILES: N#Cc1cccc(/C=C/CC2CC2)c1

27
C13H13N
C -0.343 -1.255 -1.012
C -2.917 1.369 2.211
C 1.033 -0.706 -0.777
H -3.243 -0.625 1.500
C 3.472 -1.587 -0.922
C -1.504 -0.817 -0.506
H 4.231 -2.034 -0.299
C -2.205 2.550 2.049
C -1.260 2.635 1.027
H 3.732 -0.624 -1.337
C -1.018 1.550 0.184
H -2.382 3.400 2.691
H 1.039 -0.029 0.079
C -0.534 3.858 0.827
H 2.319 -2.146 -2.737
H -2.396 -1.393 -0.724
H 2.812 -3.563 -1.707
H 1.846 -2.439 0.298
C 2.034 -1.815 -0.565
H -0.306 1.655 -0.620
H -3.661 1.293 2.991
N 0.053 4.843 0.665
C -1.716 0.354 0.358
H 1.351 -0.120 -1.646
H -0.379 -2.142 -1.635
C 2.622 -2.502 -1.763
C -2.680 0.290 1.370
SMILES: N#Cc1cccc(/C=C\CC2CC2)c1